**Calculated isomers (gas phase, 298.15 K)**

**C7H11F3O2 (±0.5 kcal/mol)**

| isomer | ΔH relative to the lowest isomer listed (kcal/mol) |
| --- | --- |
| CCC[C@H](CC=O)OC(F)(F)F | 4.7 |
| C[C@H]1CC[C@H](OC(F)(F)F)OC1 | 0.0 |

**C8H7NO (±0.2 kcal/mol)**

| isomer | ΔH relative to the lowest isomer listed (kcal/mol) |
| --- | --- |
| C#C/C=C\[C@H](C#N)OC=C | 0.0 |
| C#C/C=C/[C@H](C#N)OC=C | 0.2 |

**C10H13FO3S (±0.7 kcal/mol)**

| isomer | ΔH relative to the lowest isomer listed (kcal/mol) |
| --- | --- |
| CCOCS(=O)(=O)c1cc(F)ccc1C | 6.4 |
| COc1ccc([C@H](F)CS(C)(=O)=O)cc1 | 0.0 |

**C13H14Cl3NO2S (±0.3 kcal/mol)**

| isomer | ΔH relative to the lowest isomer listed (kcal/mol) |
| --- | --- |
| Cc1cc(Cl)cc(CO[C@]2(C)SC[C@@]2(Cl)C(N)=O)c1Cl | 0.7 |
| Cc1cc(Cl)cc(CO[C@]2(C)SC[C@]2(Cl)C(N)=O)c1Cl | 0.0 |